# Calculated reaction energies (gas phase, 298.15 K, machine-learned potential, ±2 kJ/mol)

| reaction | type | reaction enthalpy (kJ/mol) |
| --- | --- | --- |
| CCC#CCS(C)(=O)=O + ClCl → CCC#CCS(=O)(=O)CCl + Cl | chlorination of a saturated carbon | -97.3 |
| CCC#CCS(C)(=O)=O + C → CC#CCC + CS(C)(=O)=O | exchange of groups with methane | 4.2 |
| CCC#CCS(C)=O + [H][H] → CCC=CCS(C)=O | hydrogenation of the C#C bond to C=C | -164.8 |
| CCC#CCS(C)=O + C → C#CCS(C)=O + CCC | exchange of groups with methane | 30.2 |
| CCC#C[Si](C)(C)C + ClCl → C[Si](C)(C)C#CCCCl + Cl | chlorination of a saturated carbon | -117.8 |
| CCC#C[Si](C)(C)C + [H][H] → CCC=C[Si](C)(C)C | hydrogenation of the C#C bond to C=C | -127.5 |
| CCCC#CC(C)=O + NO → CCCC#CC(C)=NO + O | oxime formation | -52.3 |
| CCCC#CC(C)=O + C#N → CCCC#CC(C)(O)C#N | addition of hydrogen cyanide to the carbonyl group | -32.3 |
| CCCC#CCCl + O → CCCC#CCO + Cl | exchange of chlorine for hydroxyl | 21.9 |
| CCCC#CCCl + C → CC#CCCl + CCC | exchange of groups with methane | 11.2 |
| CCCC#CCOC + [H][H] → CCCC=CCOC | hydrogenation of the C#C bond to C=C | -167.5 |
| CCCC#CCOC + ClCl → CCC(Cl)C#CCOC + Cl | chlorination of a saturated carbon | -116.6 |
| CCCC#CP(C)C + C → CC#CP(C)C + CCC | exchange of groups with methane | 11.5 |
| CCCC#CP(C)C + [H][H] → CCCC=CP(C)C | hydrogenation of the C#C bond to C=C | -149.3 |
| CN(C)CC#CCC#N + ClCl → CN(CCl)CC#CCC#N + Cl | chlorination of a saturated carbon | -138.4 |
| CN(C)CC#CCC#N + C → C#CCN(C)C + CCC#N | exchange of groups with methane | 8.1 |